Reaction energies (calculated, gas phase, 298.15 K, from a machine-learned potential, ±3 kJ/mol)

| reaction | type | heat of reaction (kJ/mol) |
| --- | --- | --- |
| O=[N+]([O-])c1cccc(NCCl)c1 + Cl (hydrogen chloride) ⇌ CNc1cccc([N+](=O)[O-])c1 + ClCl (chlorine) | reverse of the chlorination of a saturated carbon | 131 |
| CNC(C(=O)OC)c1ccc(N)cc1 + O (water) ⇌ CNC(C(=O)O)c1ccc(N)cc1 + CO (methanol) | reverse of the esterification with methanol | 19 |
| CC=CCC(C)C + O=CCCl ⇌ CC(C)CC=CC(=O)CCl + C (methane) | reverse of the exchange of groups with methane | -46 |